## Computed isomers (gas phase, 298.15 K, from a machine-learned potential, ±1.1 kJ/mol)

### C18H34N2S2

isomer	relative enthalpy (kJ/mol)
C(CC1CCSCC1)C[C@H]1C[C@@H]2CSCNCC[C@H]2CCN1	0.0
C(CC1CCSCC1)C[C@H]1C[C@H]2CSCNCC[C@H]2CCN1	4.0
C(CC1CCSCC1)C[C@H]1C[C@@H]2CSCNCC[C@@H]2CCN1	6.7
C(CC1CCSCC1)C[C@H]1C[C@H]2CSCNCC[C@@H]2CCN1	15.0

### C9H10O2

isomer	relative enthalpy (kJ/mol)
C#CC/C=C/C=C\OC(C)=O	0.0
C#CC/C=C/C=C/OC(C)=O	0.6
C#CC/C=C\C=C/OC(C)=O	8.0
C#CC/C=C\C=C\OC(C)=O	8.4

### C8H9ClO2

isomer	relative enthalpy (kJ/mol)
C#CC[C@H]1COC(=O)[C@@H]1CCl	0.0
C#CC[C@H]1COC(=O)[C@H]1CCl	2.1

### C15H21N

isomer	relative enthalpy (kJ/mol)
c1cc([C@@H]2CC[C@@H](C3CCC3)CC2)ccn1	0.0
c1cc([C@@H]2CC[C@H](C3CCC3)CC2)ccn1	5.9

### C14H24OS2

isomer	relative enthalpy (kJ/mol)
C1CSC[C@H](OC[C@]23CCCC[C@H]2CSC3)C1	0.0
C1CSC[C@H](OC[C@]23CCCC[C@@H]2CSC3)C1	5.0
C1CSC[C@H](OC[C@@]23CCCC[C@H]2CSC3)C1	24.9

### C13H16N6O2

isomer	relative enthalpy (kJ/mol)
CN(C)c1ncc(N(C)c2cncnc2/C=N/O)cc1O	0.0
CN(C)c1ncc(N(C)c2cncnc2/C=N\O)cc1O	2.4